**Bond strengths, computed (isolated molecules, 298.15 K, ±0.6 kcal/mol)**

**CC(C)c1ncccc1Cc1ccccc1**

| bond | radicals formed | bond dissociation enthalpy (kcal/mol) |
| --- | --- | --- |
| C-H | CC(C)c1nc[c]cc1Cc1ccccc1 + [H] (hydrogen atom) | 113.2 |
| C-H | CC(C)c1ncccc1Cc1cc[c]cc1 + [H] (hydrogen atom) | 112.9 |
| C-H | CC(C)c1ncccc1Cc1[c]cccc1 + [H] (hydrogen atom) | 112.6 |
| C-H | CC(C)c1ncccc1Cc1c[c]ccc1 + [H] (hydrogen atom) | 112.5 |
| C-H | CC(C)c1ncc[c]c1Cc1ccccc1 + [H] (hydrogen atom) | 111.5 |
| C-H | CC(C)c1n[c]ccc1Cc1ccccc1 + [H] (hydrogen atom) | 106.9 |
| C-H | [CH2]C(C)c1ncccc1Cc1ccccc1 + [H] (hydrogen atom) | 102.1 |
| C-C | C[CH]C (isopropyl radical) + [c]1ncccc1Cc1ccccc1 | 97.3 |
| C-C | [CH2]c1cccnc1C(C)C + [c]1ccccc1 (phenyl radical) | 92.0 |
| C-H | C[C](C)c1ncccc1Cc1ccccc1 + [H] (hydrogen atom) | 91.4 |
| C-C | CC(C)c1[c]cccn1 + [CH2]c1ccccc1 (benzyl radical) | 90.8 |
| C-H | CC(C)c1ncccc1[CH]c1ccccc1 + [H] (hydrogen atom) | 84.7 |
| C-C | [CH3] (methyl radical) + C[CH]c1ncccc1Cc1ccccc1 | 77.2 |

**C#CCNCC(C)C**

| bond | radicals formed | bond dissociation enthalpy (kcal/mol) |
| --- | --- | --- |
| C-H | [C]#CCNCC(C)C + [H] (hydrogen atom) | 132.4 |
| C-C | [C]#C + [CH2]NCC(C)C | 116.2 |
| C-H | C#CCNCC([CH2])C + [H] (hydrogen atom) | 101.5 |
| C-H | C#CCNC[C](C)C + [H] (hydrogen atom) | 96.7 |
| N-H | C#CC[N]CC(C)C + [H] (hydrogen atom) | 95.6 |
| C-H | C#CCN[CH]C(C)C + [H] (hydrogen atom) | 93.3 |
| C-C | C#CCNC[CH]C + [CH3] (methyl radical) | 88.6 |
| C-N | C#CC[NH] + [CH2]C(C)C | 84.4 |
| C-C | C#CCN[CH2] + C[CH]C (isopropyl radical) | 81.7 |
| C-H | C#C[CH]NCC(C)C + [H] (hydrogen atom) | 81.4 |
| C-N | C#C[CH2] + CC(C)C[NH] | 70.3 |

**O=Cc1ccc2ccc(C3CC3)nc2c1**

| bond | radicals formed | bond dissociation enthalpy (kcal/mol) |
| --- | --- | --- |
| C-H | O=Cc1[c]c2nc(C3CC3)ccc2cc1 + [H] (hydrogen atom) | 115.5 |
| C-H | O=Cc1[c]cc2ccc(C3CC3)nc2c1 + [H] (hydrogen atom) | 115.0 |
| C-H | O=Cc1ccc2c[c]c(C3CC3)nc2c1 + [H] (hydrogen atom) | 113.1 |
| C-H | O=Cc1c[c]c2ccc(C3CC3)nc2c1 + [H] (hydrogen atom) | 112.8 |
| C-H | O=Cc1ccc2[c]cc(C3CC3)nc2c1 + [H] (hydrogen atom) | 112.6 |
| C-C | O=Cc1ccc2cc[c]nc2c1 + [CH]1CC1 | 110.7 |
| C-H | O=Cc1ccc2ccc(C3[CH]C3)nc2c1 + [H] (hydrogen atom) | 109.0 |
| C-H | O=Cc1ccc2ccc([C]3CC3)nc2c1 + [H] (hydrogen atom) | 100.8 |
| C-C | [CH]=O (formyl radical) + [c]1ccc2ccc(C3CC3)nc2c1 | 99.4 |
| C-H | O=[C]c1ccc2ccc(C3CC3)nc2c1 + [H] (hydrogen atom) | 91.3 |

**CCc1cocc1-c1ccccc1**

| bond | radicals formed | bond dissociation enthalpy (kcal/mol) |
| --- | --- | --- |
| C-C | CCc1[c]coc1 + [c]1ccccc1 (phenyl radical) | 124.5 |
| C-H | CCc1[c]occ1-c1ccccc1 + [H] (hydrogen atom) | 119.6 |
| C-H | CCc1co[c]c1-c1ccccc1 + [H] (hydrogen atom) | 119.6 |
| C-H | CCc1cocc1-c1cc[c]cc1 + [H] (hydrogen atom) | 112.9 |
| C-H | CCc1cocc1-c1c[c]ccc1 + [H] (hydrogen atom) | 112.6 |
| C-H | CCc1cocc1-c1[c]cccc1 + [H] (hydrogen atom) | 112.1 |
| C-C | [CH2]C (ethyl radical) + [c]1cocc1-c1ccccc1 | 108.9 |
| C-H | [CH2]Cc1cocc1-c1ccccc1 + [H] (hydrogen atom) | 101.7 |
| C-H | C[CH]c1cocc1-c1ccccc1 + [H] (hydrogen atom) | 88.2 |
| C-C | [CH3] (methyl radical) + [CH2]c1cocc1-c1ccccc1 | 78.4 |

**O=C(COC(F)(F)F)CC(O)Oc1ccccc1**

| bond | radicals formed | bond dissociation enthalpy (kcal/mol) |
| --- | --- | --- |
| C-F | O=C(CO[C](F)F)CC(O)Oc1ccccc1 + [F] (fluorine atom) | 128.5 |
| C-H | O=C(COC(F)(F)F)CC(O)Oc1[c]cccc1 + [H] (hydrogen atom) | 113.8 |
| C-H | O=C(COC(F)(F)F)CC(O)Oc1cc[c]cc1 + [H] (hydrogen atom) | 113.7 |
| C-H | O=C(COC(F)(F)F)CC(O)Oc1c[c]ccc1 + [H] (hydrogen atom) | 112.7 |
| O-H | [O]C(CC(=O)COC(F)(F)F)Oc1ccccc1 + [H] (hydrogen atom) | 108.7 |
| C-O | [O]C(O)CC(=O)COC(F)(F)F + [c]1ccccc1 (phenyl radical) | 104.1 |
| C-O | [O]CC(=O)CC(O)Oc1ccccc1 + F[C](F)F | 102.8 |
| C-O | O=C(C[CH]Oc1ccccc1)COC(F)(F)F + [OH] (hydroxyl radical) | 101.0 |
| C-H | O=C(COC(F)(F)F)C[C](O)Oc1ccccc1 + [H] (hydrogen atom) | 98.0 |
| C-H | O=C([CH]C(O)Oc1ccccc1)COC(F)(F)F + [H] (hydrogen atom) | 95.7 |
| C-H | O=C([CH]OC(F)(F)F)CC(O)Oc1ccccc1 + [H] (hydrogen atom) | 89.4 |
| C-O | [CH2]C(=O)CC(O)Oc1ccccc1 + [O]C(F)(F)F | 89.1 |
| C-C | O=[C]COC(F)(F)F + [CH2]C(O)Oc1ccccc1 | 88.2 |
| C-C | [CH2]C(=O)COC(F)(F)F + O[CH]Oc1ccccc1 | 84.1 |
| C-C | O=[C]CC(O)Oc1ccccc1 + [CH2]OC(F)(F)F | 82.9 |
| C-O | O=C(C[CH]O)COC(F)(F)F + [O]c1ccccc1 (phenoxy radical) | 70.6 |

**Oc1c[nH]c2cc(-c3ccccc3)ccc12**

| bond | radicals formed | bond dissociation enthalpy (kcal/mol) |
| --- | --- | --- |
| C-C | Oc1c[nH]c2c[c]ccc12 + [c]1ccccc1 (phenyl radical) | 118.3 |
| C-H | Oc1c[nH]c2[c]c(-c3ccccc3)ccc12 + [H] (hydrogen atom) | 113.6 |
| C-H | Oc1c[nH]c2cc(-c3ccccc3)[c]cc12 + [H] (hydrogen atom) | 113.1 |
| C-H | Oc1c[nH]c2cc(-c3cc[c]cc3)ccc12 + [H] (hydrogen atom) | 112.9 |
| C-O | [OH] (hydroxyl radical) + [c]1c[nH]c2cc(-c3ccccc3)ccc12 | 112.8 |
| C-H | Oc1c[nH]c2cc(-c3ccccc3)c[c]c12 + [H] (hydrogen atom) | 112.6 |
| C-H | Oc1c[nH]c2cc(-c3c[c]ccc3)ccc12 + [H] (hydrogen atom) | 112.5 |
| C-H | Oc1c[nH]c2cc(-c3[c]cccc3)ccc12 + [H] (hydrogen atom) | 112.3 |
| C-H | Oc1[c][nH]c2cc(-c3ccccc3)ccc12 + [H] (hydrogen atom) | 111.9 |
| N-H | OC1=C[N]c2cc(-c3ccccc3)ccc21 + [H] (hydrogen atom) | 83.3 |
| O-H | [O]c1c[nH]c2cc(-c3ccccc3)ccc12 + [H] (hydrogen atom) | 74.9 |